## Computed conformers of FC(F)(F)OC1=NNCC1 (isolated molecules, atoms numbered as in the SMILES, hydrogens last, ±0.1 kcal/mol)

| conformer | shape | relative energy (kcal/mol) |
| --- | --- | --- |
| 1 | F1-C2-O5-C6 61°; C2-O5-C6-N7 1° | 0.00 |
| 2 | F1-C2-O5-C6 -51°; C2-O5-C6-N7 153° | 0.86 |